Relaxed molecules: computed positions (Å); atoms in the order of the SMILES, hydrogens last

29
C11H16OS
C 2.166 3.953 -0.745
S 2.906 2.364 -0.335
C 1.457 1.285 -0.472
C 1.941 -0.159 -0.396
C 0.776 -1.136 -0.510
C -0.287 -0.872 0.562
C -1.421 -1.827 0.456
C -1.920 -2.781 1.284
C -3.033 -3.374 0.602
C -3.124 -2.733 -0.587
O -2.151 -1.787 -0.696
C -0.760 0.583 0.483
C 0.412 1.552 0.604
H 1.448 4.270 0.008
H 2.976 4.678 -0.781
H 1.688 3.911 -1.721
H 1.016 1.458 -1.459
H 2.672 -0.347 -1.183
H 2.452 -0.307 0.561
H 0.308 -1.041 -1.493
H 1.135 -2.163 -0.425
H 0.166 -1.035 1.545
H -1.539 -3.030 2.259
H -3.671 -4.166 0.948
H -3.787 -2.824 -1.427
H -1.492 0.774 1.270
H -1.271 0.733 -0.471
H 0.050 2.579 0.540
H 0.889 1.442 1.582

SMILES: CS[C@H]1CC[C@H](c2ccco2)CC1

22
C9H9NO3
N -3.007 2.238 -0.798
C -2.051 1.302 -0.407
C -1.603 0.325 -1.298
C -0.694 -0.640 -0.891
C -0.215 -0.663 0.417
C 0.799 -1.693 0.866
C 2.162 -1.079 0.760
O 2.768 -0.566 1.675
C 2.815 -1.051 -0.636
O 2.347 -1.604 -1.591
O 3.957 -0.369 -0.653
C -0.658 0.316 1.304
C -1.567 1.284 0.904
H -2.992 3.094 -0.270
H -3.031 2.417 -1.788
H -1.972 0.321 -2.316
H -0.343 -1.378 -1.600
H 0.748 -2.572 0.228
H 0.636 -1.972 1.905
H 4.102 -0.060 0.257
H -0.290 0.322 2.322
H -1.912 2.029 1.610

SMILES: Nc1ccc(CC(=O)C(=O)O)cc1

14
C4H7FN2
C 1.355 -0.499 0.209
C -0.003 0.162 0.004
N -0.462 0.735 1.259
C 0.111 1.175 -1.075
N 0.221 1.986 -1.893
C -1.009 -0.896 -0.421
F -2.258 -0.321 -0.558
H 1.267 -1.255 0.986
H 2.086 0.243 0.524
H 1.710 -0.956 -0.713
H -1.380 1.142 1.138
H 0.162 1.474 1.556
H -0.731 -1.340 -1.375
H -1.069 -1.653 0.359

SMILES: C[C@@](N)(C#N)CF

20
C6H8O5S
C -1.091 2.339 0.733
S -0.381 0.819 1.362
O -1.321 0.310 2.390
C -0.689 -0.211 -0.161
C -1.154 -1.587 0.294
O 0.055 -2.355 0.509
C 1.077 -1.801 -0.139
O 2.195 -2.249 -0.128
C 0.611 -0.556 -0.873
C 1.647 0.553 -1.011
O 1.309 1.695 -1.170
O 2.915 0.174 -1.008
H -2.140 2.151 0.511
H -0.533 2.653 -0.145
H -1.003 3.070 1.532
H -1.422 0.291 -0.786
H -1.740 -2.086 -0.476
H -1.694 -1.553 1.236
H 0.390 -0.878 -1.897
H 2.971 -0.775 -0.772

SMILES: C[S@@](=O)[C@@H]1COC(=O)[C@@H]1C(=O)O

33
C13H15F3O2
O -0.125 -0.997 -3.495
C 0.917 -1.407 -3.045
C 1.151 -1.708 -1.590
C 0.028 -1.240 -0.668
C 0.150 -1.899 0.708
C -0.993 -1.549 1.650
C -0.848 -2.194 3.017
O -0.908 -3.613 2.972
C 0.003 0.270 -0.580
C -1.039 1.000 -1.146
C -1.066 2.387 -1.067
C -0.042 3.060 -0.413
C -0.028 4.556 -0.355
F 0.435 5.003 0.820
F 0.763 5.083 -1.302
F -1.244 5.081 -0.528
C 1.010 2.348 0.156
C 1.027 0.964 0.070
H 1.772 -1.610 -3.715
H 1.281 -2.794 -1.518
H 2.113 -1.276 -1.301
H -0.917 -1.557 -1.113
H 0.179 -2.982 0.555
H 1.104 -1.621 1.169
H -1.941 -1.865 1.208
H -1.041 -0.465 1.783
H -1.669 -1.888 3.662
H 0.083 -1.865 3.488
H -0.100 -3.937 2.574
H -1.827 0.477 -1.669
H -1.880 2.943 -1.511
H 1.803 2.874 0.667
H 1.847 0.421 0.522

SMILES: O=CC[C@@H](CCCO)c1ccc(C(F)(F)F)cc1

18
C5H6BN3O3
N -3.042 1.750 -0.025
C -1.745 1.795 0.351
O -1.224 2.730 0.918
C -0.970 0.539 -0.006
N -1.647 -0.443 -0.609
C -0.951 -1.539 -0.913
C 0.400 -1.658 -0.624
C 1.017 -0.580 0.003
B 2.541 -0.514 0.416
O 3.003 0.597 1.026
O 3.340 -1.578 0.146
N 0.317 0.527 0.314
H -3.630 2.532 0.189
H -3.402 0.928 -0.474
H -1.497 -2.337 -1.399
H 0.959 -2.547 -0.874
H 2.282 1.233 1.127
H 4.244 -1.433 0.434

SMILES: NC(=O)c1nccc(B(O)O)n1

26
C7H14NO3P
C 0.120 0.515 3.138
O -0.259 -0.340 2.052
P 0.410 -0.171 0.621
O 1.715 0.493 0.657
O 0.392 -1.650 0.069
C 1.306 -2.602 0.631
C -0.809 0.626 -0.441
C -1.403 1.837 0.281
C -0.172 1.067 -1.763
C 0.358 -0.067 -2.644
C -0.696 -1.018 -3.001
N -1.556 -1.743 -3.268
H -0.589 1.336 3.214
H 0.084 -0.084 4.041
H 1.124 0.902 2.980
H 2.326 -2.230 0.556
H 1.193 -3.512 0.054
H 1.053 -2.789 1.672
H -1.596 -0.105 -0.636
H -1.945 1.537 1.177
H -0.621 2.542 0.567
H -2.097 2.355 -0.378
H -0.920 1.629 -2.324
H 0.657 1.741 -1.547
H 0.769 0.345 -3.565
H 1.156 -0.612 -2.142

SMILES: COP(=O)(OC)[C@@H](C)CCC#N

28
C12H13NO2
C 3.079 -0.634 3.338
C 2.032 -1.100 2.363
O 1.540 -2.207 2.424
C 1.639 -0.127 1.271
C 0.590 -0.694 0.346
N 1.025 -1.852 -0.435
C 0.728 -1.310 -1.655
O 0.740 -1.748 -2.773
C 0.357 0.046 -1.006
C -1.010 0.591 -1.270
C -2.095 -0.264 -1.467
C -3.371 0.248 -1.658
C -3.581 1.624 -1.660
C -2.505 2.484 -1.475
C -1.228 1.968 -1.283
H 4.028 -0.516 2.813
H 2.814 0.339 3.749
H 3.194 -1.360 4.135
H 1.281 0.795 1.735
H 2.540 0.135 0.708
H -0.343 -0.876 0.880
H 1.188 -2.802 -0.145
H 1.122 0.800 -1.196
H -1.938 -1.335 -1.485
H -4.203 -0.424 -1.814
H -4.574 2.023 -1.813
H -2.657 3.554 -1.484
H -0.390 2.641 -1.145

SMILES: CC(=O)C[C@@H]1NC(=O)[C@H]1c1ccccc1